# Bonds broken and formed (computed, gas phase, 298.15 K, bond dissociation enthalpies in kJ/mol, from a machine-learned potential, ±2 kJ/mol)

C#Cc1cccc(NC)c1 + BrBr → CNc1cccc(Br)c1 + C#CBr
Broken: C-C in C#Cc1cccc(NC)c1 584.0, Br-Br in BrBr 192.5
Formed: C-Br in CNc1cccc(Br)c1 344.4, C-Br in C#CBr 398.6
ΔH = 776.5 - 743.0 = 33.5 kJ/mol

C#Cc1cccc(NCC(C)(C)C)c1 + BrBr → CC(C)(C)CNc1cccc(Br)c1 + C#CBr
Broken: C-C in C#Cc1cccc(NCC(C)(C)C)c1 584.2, Br-Br in BrBr 192.5
Formed: C-Br in CC(C)(C)CNc1cccc(Br)c1 344.7, C-Br in C#CBr 398.6
ΔH = 776.7 - 743.3 = 33.4 kJ/mol